# Enthalpies of homolysis, calculated (gas phase, 298.15 K, some bonds left out, from a machine-learned potential, ±1.9 kJ/mol)

## C#CCCC=C

| bond | radicals formed | enthalpy of homolysis (kJ/mol) |
| --- | --- | --- |
| C-C | C#C[CH2] + allyl radical, [CH2]C=C | 267 |
| C-H | C#CC[CH]C=C + hydrogen atom, [H] | 361 |
| C-H | C#C[CH]CC=C + hydrogen atom, [H] | 373 |
| C-C | C#CC[CH2] + vinyl radical, [CH]=C | 423 |
| C-H | C#CCC[C]=C + hydrogen atom, [H] | 451 |
| C-H | [CH]=CCCC#C + hydrogen atom, [H] | 463 |
| C-C | [C]#C + [CH2]CC=C | 524 |
| C-H | [C]#CCCC=C + hydrogen atom, [H] | 557 |

## CSC1CCCC(Cl)N1

| bond | radicals formed | enthalpy of homolysis (kJ/mol) |
| --- | --- | --- |
| C-S | C[S] + ClC1CCC[CH]N1 | 286 |
| C-S | methyl radical, [CH3] + [S]C1CCCC(Cl)N1 | 311 |
| C-Cl | CSC1CCC[CH]N1 + chlorine atom, [Cl] | 349 |
| C-H | CS[C]1CCCC(Cl)N1 + hydrogen atom, [H] | 377 |
| C-H | [CH2]SC1CCCC(Cl)N1 + hydrogen atom, [H] | 394 |
| C-H | CSC1CCC[C](Cl)N1 + hydrogen atom, [H] | 398 |
| C-H | CSC1C[CH]CC(Cl)N1 + hydrogen atom, [H] | 418 |
| C-H | CSC1[CH]CCC(Cl)N1 + hydrogen atom, [H] | 418 |
| N-H | CSC1CCCC(Cl)[N]1 + hydrogen atom, [H] | 423 |